Proton affinities, calculated (isolated molecules, 298.15 K, machine-learned potential, ±0.02 eV)

CC(=O)NCNc1ccccc1:

| ion formed | atom | proton affinity (eV) |
| --- | --- | --- |
| CC(=O)NC[NH2+]c1ccccc1 | N | 9.702 |
| CC(=[OH+])NCNc1ccccc1 | O | 9.505 |

Oc1csc(Cl)n1:

| ion formed | atom | proton affinity (eV) |
| --- | --- | --- |
| Oc1csc(Cl)[nH+]1 | N | 9.005 |
| [OH2+]c1csc(Cl)n1 | O | 7.314 |

COC(C)(OC)C(N)=O:

| ion formed | atom | proton affinity (eV) |
| --- | --- | --- |
| COC(C)(OC)C(N)=[OH+] | O | 9.297 |
| COC(C)([OH+]C)C(N)=O | O | 8.888 |